**Reaction enthalpies from bond strengths (computed, gas phase, 298.15 K, bond dissociation enthalpies in kJ/mol, ±2 kJ/mol)**

CC=CS(C)(=O)=O + CCl → C + CC(Cl)=CS(C)(=O)=O; broken H-C in CC=CS(C)(=O)=O 448.5, C-Cl in CCl 349.7; formed H-C in C 438.0, C-Cl in CC(Cl)=CS(C)(=O)=O 374.4; ΔH 798.2 - 812.4 = -14.2 kJ/mol

CC(C)C=[O+][O-] + O → CC(C)(O)C=[O+][O-] + [H][H]; broken C-H in CC(C)C=[O+][O-] 262.8, O-H in O 496.4; formed C-O in CC(C)(O)C=[O+][O-] 262.5, H-H in [H][H] 435.4; ΔH 759.2 - 697.9 = 61.3 kJ/mol

CC(=O)OC(C)C1CC1 + C → CC(=O)OC(C)C + C1CC1; broken C-C in CC(=O)OC(C)C1CC1 411.7, C-H in C 438.0; formed C-C in CC(=O)OC(C)C 375.0, C-H in C1CC1 454.7; ΔH 849.7 - 829.7 = 20.0 kJ/mol

C#CCC[SiH2]N + ClCl → C#CCC(Cl)[SiH2]N + Cl; broken C-H in C#CCC[SiH2]N 412.3, Cl-Cl in ClCl 242.0; formed C-Cl in C#CCC(Cl)[SiH2]N 342.7, H-Cl in Cl 431.1; ΔH 654.3 - 773.8 = -119.5 kJ/mol